Proton affinities, calculated (isolated molecules, 298.15 K, from a machine-learned potential, ±2 kJ/mol):

CC(C)(C)N1CCN(O)CC1:

| ion formed | atom | proton affinity (kJ/mol) |
| --- | --- | --- |
| CC(C)(C)[NH+]1CCN(O)CC1 | N | 981.2 |
| CC(C)(C)N1CC[NH+](O)CC1 | N | 931.6 |

OCCC(CO)C1CC1:

| ion formed | atom | proton affinity (kJ/mol) |
| --- | --- | --- |
| OCCC(C[OH2+])C1CC1 | O | 895.7 |

CS(=O)(=O)CNc1cccc(C=O)c1:

| ion formed | atom | proton affinity (kJ/mol) |
| --- | --- | --- |
| CS(=O)(=O)C[NH2+]c1cccc(C=O)c1 | N | 862.1 |
| CS(=O)(=O)CNc1cccc(C=[OH+])c1 | O | 853.8 |
| CS(=O)(=[OH+])CNc1cccc(C=O)c1 | O | 821.0 |

C=Cc1ccc2ccc(S)cc2n1:

| ion formed | atom | proton affinity (kJ/mol) |
| --- | --- | --- |
| C=Cc1ccc2ccc(S)cc2[nH+]1 | N | 965.8 |
| C=Cc1ccc2ccc([SH2+])cc2n1 | S | 796.9 |